Computed reaction thermochemistry (gas phase, 298.15 K, ±0.03 eV)

reaction                                              reaction enthalpy (eV)  Gibbs energy of reaction (eV)
COC(C)(C)CC#N + C -> CC + COC(C)CC#N                  0.255                   0.196
COC(C)(C)CC#N + ClCl -> CC(C)(CC#N)OCCl + Cl          -1.342                  -1.295
COC(C)(C)CC#N + ClCl -> COC(C)(CCl)CC#N + Cl          -1.184                  -1.143
COC(C)(C)CC#N + O -> COC(C)(C)CC(N)=O                 -0.768                  -0.257
COC(C)(C)CC(=O)O + ClCl -> COC(C)(C)C(Cl)C(=O)O + Cl  -1.080                  -1.060
COC(C)(C)CC(=O)O + ClCl -> COC(C)(CCl)CC(=O)O + Cl    -1.153                  -1.145
COC(C)(C)CC(=O)O + C -> CC(=O)O + COC(C)(C)C          0.088                   -0.057
COC(C)(C)CC(=O)O -> COC(C)(C)C + O=C=O                -0.306                  -0.798
COC(C)(C)CC(=O)O + C -> CCC(=O)O + COC(C)C            0.194                   0.037
COC(C)(C)CC(=O)O + CN -> CNC(=O)CC(C)(C)OC + O        -0.346                  -0.341
COC(C)(C)CC(=O)O + CO -> COC(=O)CC(C)(C)OC + O        -0.193                  -0.144
COC(C)(C)CC(C)=O + C#N -> COC(C)(C)CC(C)(O)C#N        -0.548                  -0.018
COC(C)(C)CC(C)=O + CN -> CN=C(C)CC(C)(C)OC + O        -0.021                  0.019
COC(C)(C)CC(C)=O + C -> CC + COC(C)CC(C)=O            0.191                   0.105
COC(C)(C)CC(C)=O + [H][H] -> COC(C)(C)CC(C)O          -0.695                  -0.275
COC(C)(C)CC(C)=O + C -> CC + COC(C)(C)CC=O            0.420                   0.356
COC(C)(C)CC(C)=O + O -> COC(C)(C)CC(C)(O)O            -0.285                  0.252
COC(C)(C)CC(C)=O + ClCl -> COC(C)(C)CC(=O)CCl + Cl    -1.128                  -1.111
COC(C)(C)CC(C)=O + ClCl -> COC(C)(C)C(Cl)C(C)=O + Cl  -1.176                  -1.151
COC(C)(C)CC(C)C + C -> CC + COC(C)CC(C)C              0.155                   0.076
COC(C)(C)CC(C)C + ClCl -> COC(C)(CCl)CC(C)C + Cl      -1.240                  -1.211
COC(C)(C)CC(C)C + C -> CC(C)C + COC(C)(C)C            0.026                   -0.065
COC(C)(C)CC(C)C + ClCl -> COC(C)(C)C(Cl)C(C)C + Cl    -1.245                  -1.200
COC(C)(C)CC=O + CO -> COC(O)CC(C)(C)OC                -0.561                  0.048
COC(C)(C)CC=O + [H][H] -> COC(C)(C)CCO                -0.805                  -0.367
COC(C)(C)CC=O + ClCl -> COC(C)(C)C(Cl)C=O + Cl        -1.192                  -1.146
COC(C)(C)CC=O + C#N -> COC(C)(C)CC(O)C#N              -0.649                  -0.130
COC(C)(C)CC=O + O -> COC(C)(C)CC(O)O                  -0.351                  0.195
COC(C)(C)CC=O + OO -> COC(C)(C)CC(=O)O + O            -3.868                  -3.762
COC(C)(C)CC=O + C -> CCC=O + COC(C)C                  0.171                   0.073
COC(C)(C)CC=O + NO -> COC(C)(C)CC=NO + O              -0.603                  -0.534
COC(C)(C)CCO -> COC(C)(C)CC=O + [H][H]                0.805                   0.367
COC(C)(C)CCO + ClCl -> COC(C)(C)C(Cl)CO + Cl          -1.275                  -1.268
COC(C)(C)CCO + ClCl -> CC(C)(CCO)OCCl + Cl            -1.334                  -1.316
COC(C)(C)CCO + C -> CCC(C)(C)OC + CO                  0.315                   0.192
COC(C)(C)CCO + C -> CCO + COC(C)(C)C                  0.165                   0.025
COC(C)(C)CCO -> C=CC(C)(C)OC + O                      0.433                   -0.076
COC(C)(C)CF + C -> CCF + COC(C)C                      0.180                   0.076
COC(C)(C)CF + C -> CF + COC(C)(C)C                    0.232                   0.181
COC(C)(C)CF + ClCl -> COC(C)(C)C(F)Cl + Cl            -1.294                  -1.257
COC(C)(C)CF + ClCl -> COC(C)(CF)CCl + Cl              -1.192                  -1.153
COC(C)(C)CN(C)C + ClCl -> COC(C)(CCl)CN(C)C + Cl      -1.238                  -1.211
COC(C)(C)CN(C)C + ClCl -> CN(C)CC(C)(C)OCCl + Cl      -1.394                  -1.352
COC(C)(C)CN(C)C + C -> CN(C)C + COC(C)(C)C            0.088                   0.009
COC(C)(C)CN(C)C + C -> CC + COC(C)CN(C)C              0.200                   0.121
COC(C)(C)CO + ClCl -> COC(C)(CO)CCl + Cl              -1.182                  -1.145
COC(C)(C)CO + ClCl -> CC(C)(CO)OCCl + Cl              -1.392                  -1.341
COC(C)(C)CO -> COC(C)(C)C=O + [H][H]                  0.841                   0.455
COC(C)(C)CO + C -> CC + COC(C)CO                      0.227                   0.174
COC(C)(C)CO + C -> CCO + COC(C)C                      0.291                   0.174
COCC(C)(C)C(N)=O + O -> COCC(C)(C)C(=O)O + N          0.100                   0.086
COCC(C)(C)C(N)=O + ClCl -> COC(Cl)C(C)(C)C(N)=O + Cl  -1.419                  -1.381
COCC(C)(C)C(N)=O + ClCl -> COCC(C)(CCl)C(N)=O + Cl    -1.233                  -1.203
COCC(C)(C)C(N)=O + C -> COCC(C)(C)C + NC=O            0.381                   0.263
COCC(C)(C)C(N)=O + C -> CC(C)(C)C(N)=O + COC          0.354                   0.228
COCC(C)(C)C1CC1 + C -> CC(C)(C)C1CC1 + COC            0.241                   0.176
COCC(C)(C)C1CC1 + C -> CC + COCC(C)C1CC1              0.165                   0.106
COCC(C)(C)C1CC1 + [H][H] -> CCCC(C)(C)COC             -1.582                  -1.246
COCC(C)(C)C1CC1 + ClCl -> COCC(C)(C)C1CC1Cl + Cl      -1.256                  -1.225
COCC(C)(C)C1CC1 + ClCl -> COC(Cl)C(C)(C)C1CC1 + Cl    -1.491                  -1.447
COCC(C)(C)C1CC1 + [H][H] -> COCC(C)(C)C(C)C           -1.564                  -1.203
COCC(C)(C)CN + C -> CC(C)CN + CCOC                    0.235                   0.125
COCC(C)(C)CN + ClCl -> COCC(C)(CN)CCl + Cl            -1.259                  -1.231
COCC(C)(C)CN + ClCl -> COCC(C)(C)C(N)Cl + Cl          -1.573                  -1.520